**Calculated geometry (isolated molecules, Å, at the energy minimum)**

34
C10H18N2O3Si
H 1.3835 3.8960 -1.6487
H 1.2574 -4.3781 0.9145
H -0.6659 3.0063 -3.7189
H 0.5964 -2.2144 4.5301
H 1.8608 -4.2564 2.5719
H 1.6928 3.9513 -3.3932
H 0.3152 -5.0417 2.2476
H -2.2587 3.7859 -1.8639
C 1.1124 1.2970 -1.6897
N 1.9528 0.3285 -1.1630
C -0.3706 3.6353 -2.8754
C -1.2665 3.3783 -1.6670
H -0.5054 4.6717 -3.1923
H -0.8629 3.9201 -0.8083
C 1.1184 3.4553 -2.6149
C -1.4329 -2.5380 1.0777
C 0.9646 -4.2158 1.9520
Si 0.0842 -2.5903 2.1457
H 2.5225 -1.5439 0.3566
C -0.3086 -2.2291 3.9227
H -1.9924 1.4014 -2.0918
H -1.9377 -1.5761 1.1645
H -0.7999 -1.2614 4.0239
C 1.1887 -0.2958 -0.3308
O -0.0643 0.1585 -0.2270
C -1.4188 1.9049 -1.3073
H -1.1766 -2.6897 0.0293
H -0.9756 -2.9893 4.3320
H -1.9931 1.8039 -0.3857
O 1.5893 2.1106 -2.6480
H -2.1338 -3.3216 1.3714
O 1.1274 -1.3328 1.7429
C -0.1165 1.2206 -1.1241
N 1.5137 -1.4513 0.3673
SMILES: C[Si](C)(C)ONc1nc2c(o1)CCCCO2